## Enthalpies of isomers, calculated (isolated molecules, 298.15 K)

### C6H7NO4S (±0.9 kJ/mol)

isomer,ΔH relative to the lowest isomer listed (kJ/mol)
CC(=O)O[C@@H]1C(=O)NC(=O)[C@H]1S,0.0
CC(=O)O[C@@H]1C(=O)NC(=O)[C@@H]1S,3.6

### C17H17ClN2S (±1.3 kJ/mol)

isomer,ΔH relative to the lowest isomer listed (kJ/mol)
C#CC[C@@H](C)[C@H]1CSc2c(c(Cl)c(N)c3cnccc23)C1,1.2
C#CC[C@@H](C)[C@@H]1CSc2c(c(Cl)c(N)c3cnccc23)C1,0.0

### C8H11NO2S (±2 kJ/mol)

isomer,ΔH relative to the lowest isomer listed (kJ/mol)
CCOc1ccnc(SCO)c1,40.2
COc1cc(NO)ccc1SC,206.3
CS(=O)(=O)Cc1cccc(N)c1,0.0

### C2H8BNO (±1 kJ/mol)

isomer,ΔH relative to the lowest isomer listed (kJ/mol)
NBCCO,27.5
COCBN,72.6
NCCBO,0.0

### C4H6FN (±1.2 kJ/mol)

isomer,ΔH relative to the lowest isomer listed (kJ/mol)
C#C[C@@H](N)CF,8.7
NC=C=CCF,0.0

### C18H27N3OS (±1.4 kJ/mol)

isomer,ΔH relative to the lowest isomer listed (kJ/mol)
CN[C@@H]1OS[C@H]2CC[C@@H](/C=C/c3cnc(C(C)(C)C)cn3)C[C@@H]12,0.0
CN[C@@H]1OS[C@@H]2CC[C@@H](/C=C/c3cnc(C(C)(C)C)cn3)C[C@@H]12,4.1
CN[C@@H]1OS[C@@H]2CC[C@@H](/C=C/c3cnc(C(C)(C)C)cn3)C[C@H]12,4.5
CN[C@@H]1OS[C@@H]2CC[C@H](/C=C/c3cnc(C(C)(C)C)cn3)C[C@@H]12,13.9

### C7H12O2 (±1.7 kJ/mol)

isomer,ΔH relative to the lowest isomer listed (kJ/mol)
C#CCCC(OC)OC,16.0
C#CCC(C)(OC)OC,0.0
CC#CCC(OC)OC,2.5
CC#CC(C)(OC)OC,3.0
C#CC(CC)(OC)OC,21.2

### C9H14S (±0.8 kJ/mol)

isomer,ΔH relative to the lowest isomer listed (kJ/mol)
CC/C=C/C=C/C=C/SC,1.3
CC/C=C/C=C/C=C\SC,0.0
CC/C=C/C=C\C=C/SC,6.1
CC/C=C/C=C\C=C\SC,6.0